Computed vibrations (gas phase, harmonic):

CC(C)/C=N\C[SiH3], C5H13NSi:

Vibrational wavenumbers, cm⁻¹: 21, 57, 136, 150, 226, 237, 265, 289, 339, 417, 519, 542, 591, 610, 758, 854, 890, 915, 934, 939, 946, 961, 967, 984, 998, 1140, 1178, 1199, 1226, 1234, 1332, 1350, 1402, 1411, 1425, 1487, 1494, 1498, 1511, 1516, 1700, 2244, 2247, 2272, 3016, 3031, 3032, 3063, 3074, 3083, 3105, 3112, 3116, 3118
Zero-point energy: 4.597 eV
Entropy at 298.15 K (vibrations below 60 cm^-1 counted as 60): 402.8 J/(mol K)
Rotational constants (GHz): 3.627, 1.085, 1.000

CC(C)/C=N/Cc1ccc(F)cc1, C11H14FN:

Vibrational wavenumbers, cm⁻¹: 17, 28, 48, 114, 136, 184, 224, 234, 263, 313, 331, 372, 397, 422, 428, 458, 503, 566, 625, 648, 715, 773, 830, 839, 844, 861, 930, 937, 953, 974, 981, 990, 1031, 1036, 1050, 1112, 1132, 1161, 1176, 1214, 1228, 1246, 1262, 1316, 1323, 1326, 1366, 1378, 1400, 1406, 1426, 1449, 1491, 1493, 1494, 1509, 1516, 1552, 1645, 1660, 1728, 2979, 2984, 3011, 3033, 3045, 3053, 3109, 3117, 3121, 3133, 3179, 3200, 3215, 3216
Zero-point energy: 6.166 eV
Entropy at 298.15 K (vibrations below 60 cm^-1 counted as 60): 469.9 J/(mol K)
Rotational constants (GHz): 2.208, 0.296, 0.276

CC(C)/C=N\Cc1ccc(F)cc1, C11H14FN:

Vibrational wavenumbers, cm⁻¹: 31, 35, 57, 100, 143, 214, 224, 248, 275, 319, 339, 365, 420, 423, 429, 462, 517, 576, 631, 645, 714, 776, 832, 843, 856, 862, 930, 936, 939, 953, 981, 984, 1002, 1020, 1036, 1112, 1137, 1176, 1189, 1199, 1222, 1247, 1264, 1317, 1325, 1333, 1342, 1362, 1401, 1411, 1424, 1446, 1494, 1497, 1510, 1514, 1520, 1551, 1643, 1658, 1709, 3028, 3030, 3031, 3060, 3074, 3080, 3104, 3111, 3117, 3120, 3175, 3194, 3215, 3216
Zero-point energy: 6.179 eV
Entropy at 298.15 K (vibrations below 60 cm^-1 counted as 60): 466.3 J/(mol K)
Rotational constants (GHz): 1.470, 0.448, 0.406

CC(C)/C=N\Cc1ccncc1, C10H14N2:

Vibrational wavenumbers, cm⁻¹: 22, 37, 51, 114, 175, 220, 233, 252, 300, 335, 360, 382, 426, 480, 510, 592, 656, 677, 748, 804, 841, 863, 891, 932, 937, 942, 979, 984, 1004, 1006, 1008, 1022, 1091, 1107, 1136, 1190, 1200, 1224, 1239, 1249, 1271, 1333, 1338, 1349, 1376, 1402, 1411, 1425, 1445, 1494, 1497, 1510, 1512, 1518, 1531, 1608, 1647, 1709, 3030, 3031, 3032, 3063, 3075, 3081, 3104, 3112, 3118, 3121, 3168, 3174, 3186, 3205
Zero-point energy: 6.081 eV
Entropy at 298.15 K (vibrations below 60 cm^-1 counted as 60): 448.3 J/(mol K)
Rotational constants (GHz): 1.655, 0.593, 0.541